**Reaction energies (computed, gas phase, 298.15 K, from a machine-learned potential, ±1.2 kcal/mol)**

reaction	type	ΔH (kcal/mol)	ΔG (kcal/mol)	log10 K
CC(C)C12CCNC1CC(CCCc1snc3c1NCC3)SC2 + ClCl → CC(C)C12CCNC1CC(CCCc1snc3c1NCC3)SC2Cl + Cl	chlorination of a saturated carbon	-22.5	-20.8	15.3